## Enthalpies of isomers of C9H17BO3 (calculated, isolated molecules, 298.15 K, from a machine-learned potential, ±0.2 kcal/mol)

isomer	relative enthalpy (kcal/mol)
C=C[C@H](OC/C=C/C(C)C)B(O)O	0.0
C=C[C@H](OC/C=C\C(C)C)B(O)O	1.6